**Calculated deprotonation enthalpies (isolated molecules, 298.15 K, ±0.6 kcal/mol)**

CN(C)c1ccnc(S(C)(=O)=O)n1:

ion formed: atom, deprotonation enthalpy (kcal/mol)
[CH2-]S(=O)(=O)c1nccc(N(C)C)n1: C, 367.4

CC(=O)N(C)Cc1ccco1:

[CH2-]C(=O)N(C)Cc1ccco1: C, 372.0

FC(F)C1CCC2NCCCC21:

FC(F)C1CCC2[N-]CCCC21: N, 381.3

CC(=O)COC(=O)C(N)C(C)(C)C:

[CH2-]C(=O)COC(=O)C(N)C(C)(C)C: C, 356.0
CC(=O)[CH-]OC(=O)C(N)C(C)(C)C: C, 357.0
CC(=O)COC(=O)[C-](N)C(C)(C)C: C, 363.0
CC(=O)COC(=O)C([NH-])C(C)(C)C: N, 374.9

O=C(O)CC=CC(=O)OCCc1ccccc1:

O=C([O-])CC=CC(=O)OCCc1ccccc1: O, 333.6
O=C(O)[CH-]C=CC(=O)OCCc1ccccc1: C, 334.2

O=C(O)CCC(F)S:

O=C([O-])CCC(F)S: O, 338.7
O=C(O)CCC(F)[S-]: S, 339.6
O=C(O)[CH-]CC(F)S: C, 357.7

O=C(O)CCOC(=O)OCc1ccccc1:

O=C([O-])CCOC(=O)OCc1ccccc1: O, 335.5
O=C(O)[CH-]COC(=O)OCc1ccccc1: C, 354.9